Enthalpies of isomers of C5H9ClO (computed, isolated molecules, 298.15 K, ±0.3 kcal/mol):

isomer: ΔH relative to the lowest isomer listed (kcal/mol)
- CC(=O)CCCCl: 0.0
- C[C@H]1C[C@H](Cl)CO1: 8.4